**Geometry (computed, gas phase, Å, at the energy minimum)**

CC(=O)OCOC(=O)[C@H](O)C(C)C, C8H14O5:

Rotational constants (GHz): 1.588, 0.366, 0.350

27
CC(=O)OCOC(=O)[C@H](O)C(C)C
O -0.468 -0.426 2.856
H -0.719 -2.025 4.888
H 1.410 2.304 -2.384
H 1.318 0.192 -3.892
H 2.763 0.339 -0.758
C 0.762 0.348 0.229
H 0.159 2.546 -1.161
C -1.437 -1.377 2.997
O -0.516 0.226 0.634
C -0.777 0.623 1.970
H -0.362 0.564 -4.293
C 0.957 -0.147 -1.186
O -2.500 -1.319 2.446
C 0.075 0.620 -2.180
O 2.318 -0.045 -1.523
C 0.366 2.114 -2.141
H 0.656 -1.200 -1.200
H 0.056 -1.010 -3.613
C -0.975 -2.457 3.923
C 0.284 0.055 -3.579
H -0.959 0.446 -1.876
H -0.138 1.451 2.248
O 1.651 0.800 0.904
H -0.076 -2.918 3.520
H -1.759 -3.195 4.035
H -0.253 2.636 -2.870
H -1.835 0.855 2.004

CC(=O)OCOC(=O)[C@H](O)C1CC1, C8H12O5:

Rotational constants (GHz): 1.243, 0.502, 0.419

25
CC(=O)OCOC(=O)[C@H](O)C1CC1
O -1.825 0.140 -1.597
C -2.095 2.473 -1.554
H 1.850 0.347 0.049
C -1.330 1.308 -2.099
C -1.134 -1.022 -1.988
H 0.711 1.721 1.795
H -1.806 -1.850 -1.797
H 0.055 -2.464 2.084
H -3.158 2.332 -1.730
H 2.538 -0.506 2.937
C 2.351 0.262 2.203
C 1.594 -0.144 0.977
H -0.811 -0.952 -3.020
O -0.408 1.356 -2.863
H -1.942 2.526 -0.478
O 0.053 -1.162 -1.227
H 3.123 1.007 2.089
H 0.189 0.195 2.654
C 0.918 0.687 2.027
O 0.993 -2.240 2.036
H 1.953 -2.120 0.233
C 1.184 -1.594 0.805
O -1.148 -2.042 0.472
H -1.747 3.384 -2.025
C -0.107 -1.642 0.018